Tautomers, calculated (gas phase, 298.15 K, machine-learned potential, ±0.6 kcal/mol)

{"tautomer_a": "CP(C)CC(=O)C=C(O)S(C)(=O)=O", "tautomer_b": "CP(C)C=C(O)CC(=O)S(C)(=O)=O", "delta_h_a_to_b_kcal_per_mol": 8.2, "delta_g_a_to_b_kcal_per_mol": 7.2}
{"tautomer_a": "CP(C)CC(=O)C=C(O)S(C)(=O)=O", "tautomer_b": "CP(C)CC(=O)CC(=O)S(C)(=O)=O", "delta_h_a_to_b_kcal_per_mol": 0.7, "delta_g_a_to_b_kcal_per_mol": 0.2}
{"tautomer_a": "CP(C)CC(=O)C=C(O)S(C)(=O)=O", "tautomer_b": "CP(C)C=C(O)C=C(O)S(C)(=O)=O", "delta_h_a_to_b_kcal_per_mol": 10.7, "delta_g_a_to_b_kcal_per_mol": 10.1}
{"tautomer_a": "CP(C)CC(=O)C=C(O)S(C)(=O)=O", "tautomer_b": "CP(C)CC(O)=CC(=O)S(C)(=O)=O", "delta_h_a_to_b_kcal_per_mol": -1.2, "delta_g_a_to_b_kcal_per_mol": -1.7}